Reaction enthalpies from bond strengths, computed (gas phase, 298.15 K, bond dissociation enthalpies in kcal/mol, machine-learned potential, ±0.6 kcal/mol):

O=S(=O)(CS)NCc1ccccc1 + water, O → O=S(=O)(CO)NCc1ccccc1 + hydrogen sulfide, S
Broken: C-S in O=S(=O)(CS)NCc1ccccc1 77.7, O-H in water, O 118.6
Formed: C-O in O=S(=O)(CO)NCc1ccccc1 95.3, S-H in hydrogen sulfide, S 90.9
ΔH = 196.3 - 186.2 = 10.1 kcal/mol

O=[N+]([O-])CNS(=O)(=O)CCO + ammonia, N → NCCS(=O)(=O)NC[N+](=O)[O-] + water, O
Broken: C-O in O=[N+]([O-])CNS(=O)(=O)CCO 93.9, N-H in ammonia, N 107.2
Formed: C-N in NCCS(=O)(=O)NC[N+](=O)[O-] 84.8, O-H in water, O 118.6
ΔH = 201.1 - 203.4 = -2.3 kcal/mol

O=[N+]([O-])CNS(=O)(=O)CO + ammonia, N → hydroxylamine, NO + CS(=O)(=O)NC[N+](=O)[O-]
Broken: O-C in O=[N+]([O-])CNS(=O)(=O)CO 96.4, N-H in ammonia, N 107.2
Formed: O-N in hydroxylamine, NO 63.6, C-H in CS(=O)(=O)NC[N+](=O)[O-] 104.2
ΔH = 203.6 - 167.8 = 35.8 kcal/mol

O=[N+]([O-])CNS(=O)(=O)Cc1ccccc1 + hydrogen, [H][H] → CS(=O)(=O)NC[N+](=O)[O-] + benzene, c1ccccc1
Broken: C-C in O=[N+]([O-])CNS(=O)(=O)Cc1ccccc1 106.7, H-H in hydrogen, [H][H] 104.1
Formed: C-H in CS(=O)(=O)NC[N+](=O)[O-] 104.2, C-H in benzene, c1ccccc1 112.6
ΔH = 210.8 - 216.8 = -6.0 kcal/mol